Distorted molecules, computed positions (Å) and forces (meV/Å, ±9). Atoms in the order of the SMILES, hydrogens last

CC[C@@H](O)/C=C\C#N

Energy above the relaxed shape: 3162 meV

| atom | x (Å) | y (Å) | z (Å) | Fx (meV/Å) | Fy (meV/Å) | Fz (meV/Å) |
| --- | --- | --- | --- | --- | --- | --- |
| C1 | -0.212 | -1.098 | -1.706 | -2597 | 1184 | 5053 |
| C2 | -1.193 | -0.303 | -0.665 | -4260 | -1358 | -3358 |
| C3 | -0.664 | 0.708 | 0.267 | -419 | -5781 | 3696 |
| O4 | -1.658 | 1.423 | 0.871 | -560 | 1087 | 1116 |
| C5 | 0.248 | -0.267 | 1.373 | -2259 | 6255 | -6808 |
| C6 | 1.502 | -0.116 | 1.389 | 6428 | -380 | 2451 |
| C7 | 2.475 | 0.729 | 0.640 | -4504 | -3107 | 2251 |
| N8 | 3.022 | 1.347 | -0.128 | 2367 | 2244 | -2343 |
| H9 | 0.256 | -1.707 | -1.001 | 1980 | -971 | 607 |
| H10 | -0.850 | -1.756 | -2.152 | -1560 | -1313 | -1997 |
| H11 | 0.378 | -0.510 | -2.289 | 1548 | 1478 | -1547 |
| H12 | -1.933 | -1.069 | -0.172 | 1827 | 1021 | -385 |
| H13 | -2.021 | 0.190 | -1.348 | 1617 | -292 | 1106 |
| H14 | -0.017 | 1.206 | -0.245 | 4048 | 3798 | -2722 |
| H15 | -1.299 | 2.153 | 1.418 | -171 | -834 | -660 |
| H16 | -0.453 | -0.598 | 1.936 | -3477 | -3201 | 4159 |
| H17 | 2.022 | -0.637 | 2.219 | -5 | 170 | -618 |

O=C[C@H]1CC[C@H](CCl)CC1

Energy above the relaxed shape: 2277 meV

| atom | x (Å) | y (Å) | z (Å) | Fx (meV/Å) | Fy (meV/Å) | Fz (meV/Å) |
| --- | --- | --- | --- | --- | --- | --- |
| O1 | -0.849 | 1.340 | -3.387 | 1886 | 471 | 644 |
| C2 | 0.213 | 1.217 | -2.758 | -1688 | -1481 | -2700 |
| C3 | 0.199 | 0.773 | -1.373 | 2874 | 4435 | 3194 |
| C4 | -1.145 | 0.850 | -0.682 | -1236 | 1757 | -311 |
| C5 | -1.057 | 0.620 | 0.850 | 1665 | -2307 | -2480 |
| C6 | -0.333 | -0.786 | 0.964 | 2722 | 3064 | 4482 |
| C7 | -0.143 | -0.917 | 2.555 | -5476 | -5598 | -3199 |
| Cl8 | 0.566 | -2.578 | 2.907 | -143 | 584 | 89 |
| C9 | 1.078 | -0.742 | 0.406 | 735 | 3758 | -69 |
| C10 | 1.100 | -0.427 | -1.064 | -4610 | -695 | 297 |
| H11 | 1.206 | 1.189 | -3.322 | -857 | 475 | 698 |
| H12 | 0.811 | 1.755 | -0.849 | -1040 | -2161 | -1095 |
| H13 | -1.737 | 0.117 | -1.244 | -508 | -55 | 755 |
| H14 | -1.689 | 1.879 | -0.837 | 1254 | -1810 | -194 |
| H15 | -0.432 | 1.406 | 1.363 | -954 | -819 | -431 |
| H16 | -2.039 | 0.433 | 1.204 | -863 | 616 | 783 |
| H17 | -0.780 | -1.673 | 0.650 | -1514 | -1007 | -741 |
| H18 | -1.177 | -0.959 | 3.052 | 1421 | 55 | -764 |
| H19 | 0.388 | -0.287 | 3.060 | 3495 | 3993 | 2269 |
| H20 | 1.723 | 0.098 | 0.888 | -1339 | -946 | -321 |
| H21 | 1.658 | -1.566 | 0.610 | 829 | -2295 | 432 |
| H22 | 2.020 | -0.315 | -1.469 | 2897 | 323 | -1176 |
| H23 | 0.561 | -1.237 | -1.573 | 452 | -357 | -162 |

CC(=O)C[C@@](O)(C#N)CC(F)F

Energy above the relaxed shape: 7398 meV

| atom | x (Å) | y (Å) | z (Å) | Fx (meV/Å) | Fy (meV/Å) | Fz (meV/Å) |
| --- | --- | --- | --- | --- | --- | --- |
| C1 | -1.997 | 2.150 | -0.862 | 4058 | 589 | -5102 |
| C2 | -0.725 | 1.646 | -0.058 | -3639 | 6632 | 2011 |
| O3 | -0.539 | 2.568 | 0.807 | 1831 | -3640 | -1017 |
| C4 | -0.031 | 0.376 | -0.383 | -4082 | 6593 | -8594 |
| C5 | 0.755 | -0.184 | 0.506 | 2883 | 4199 | 8854 |
| O6 | 1.640 | 0.829 | 1.060 | -258 | 1677 | 192 |
| C7 | -0.316 | -0.300 | 1.767 | 5267 | 631 | -5245 |
| N8 | -0.900 | -1.002 | 2.409 | -3644 | -3155 | 4033 |
| C9 | 1.655 | -1.177 | 0.086 | -5897 | -7574 | 12669 |
| C10 | 0.668 | -2.434 | -0.004 | 5477 | -3202 | -7398 |
| F11 | 1.721 | -3.603 | -0.386 | -1854 | 2419 | 1777 |
| F12 | -0.041 | -2.626 | -1.248 | 490 | 1827 | 2579 |
| H13 | -2.441 | 3.150 | -0.819 | 1073 | -23 | 1288 |
| H14 | -1.659 | 2.196 | -2.096 | -827 | -538 | 3071 |
| H15 | -2.773 | 1.514 | -0.853 | -2629 | -2741 | 102 |
| H16 | -0.834 | -0.132 | -0.778 | -1676 | -2206 | -652 |
| H17 | 0.404 | 0.759 | -1.403 | 252 | -960 | 1572 |
| H18 | 1.120 | 1.678 | 1.303 | 775 | -1849 | -671 |
| H19 | 2.105 | -1.165 | -0.695 | 5395 | 1052 | -9352 |
| H20 | 2.310 | -1.516 | 1.065 | -1286 | 976 | -2748 |
| H21 | 0.119 | -2.852 | 0.731 | -1710 | -709 | 2632 |

C#CC/N=C\C=C\c1cccs1

Energy above the relaxed shape: 768 meV

| atom | x (Å) | y (Å) | z (Å) | Fx (meV/Å) | Fy (meV/Å) | Fz (meV/Å) |
| --- | --- | --- | --- | --- | --- | --- |
| C1 | -2.978 | 1.973 | 1.701 | 951 | -375 | -120 |
| C2 | -1.910 | 1.704 | 2.232 | -2180 | 974 | -983 |
| C3 | -0.714 | 1.522 | 2.998 | -1072 | -359 | 2827 |
| N4 | -0.490 | 0.090 | 3.270 | -313 | 1435 | 1515 |
| C5 | -0.147 | -0.607 | 2.302 | 1354 | -1975 | -3490 |
| C6 | 0.110 | -0.229 | 0.873 | -53 | -1313 | -152 |
| C7 | 0.515 | -1.117 | -0.114 | 266 | -186 | 3792 |
| C8 | 0.846 | -0.788 | -1.446 | -271 | -57 | 209 |
| C9 | 1.317 | -1.711 | -2.346 | -206 | -962 | -324 |
| C10 | 1.404 | -1.194 | -3.654 | -785 | 3615 | 1539 |
| C11 | 1.061 | 0.188 | -3.658 | 151 | -1378 | 279 |
| S12 | 0.557 | 0.811 | -2.081 | 803 | -1813 | -1506 |
| H13 | -3.818 | 2.147 | 1.051 | 339 | -90 | 490 |
| H14 | -0.875 | 2.027 | 4.008 | 185 | -649 | -1194 |
| H15 | 0.100 | 2.026 | 2.572 | 1361 | 447 | -848 |
| H16 | 0.043 | -1.677 | 2.415 | -177 | 21 | 593 |
| H17 | -0.111 | 0.778 | 0.620 | -77 | 821 | -429 |
| H18 | 0.786 | -2.160 | 0.256 | -535 | 1273 | -745 |
| H19 | 1.508 | -2.790 | -2.113 | -223 | 1308 | 3 |
| H20 | 1.747 | -1.703 | -4.490 | 466 | -768 | -1382 |
| H21 | 1.070 | 0.856 | -4.501 | 15 | 32 | -77 |

OO/C=C\CBr

Energy above the relaxed shape: 2202 meV

| atom | x (Å) | y (Å) | z (Å) | Fx (meV/Å) | Fy (meV/Å) | Fz (meV/Å) |
| --- | --- | --- | --- | --- | --- | --- |
| O1 | 1.427 | 2.261 | 0.339 | -177 | -3074 | -2286 |
| O2 | 0.600 | 0.921 | 0.653 | 2644 | 1802 | 1312 |
| C3 | 0.054 | 0.700 | -0.533 | -1064 | 6821 | 387 |
| C4 | -0.552 | -0.367 | -0.780 | -184 | -6084 | 770 |
| C5 | -0.293 | -1.515 | 0.120 | -1810 | -4130 | -5261 |
| Br6 | -1.772 | -2.000 | 1.100 | -1607 | -130 | 1676 |
| H7 | 1.291 | 2.686 | 1.134 | -560 | 1355 | 2975 |
| H8 | -0.372 | 1.680 | -0.812 | 800 | -593 | -1423 |
| H9 | -1.051 | -0.684 | -1.605 | -1761 | 403 | -2357 |
| H10 | 0.563 | -1.419 | 0.570 | 4140 | 778 | 3566 |
| H11 | -0.095 | -2.586 | -0.448 | -421 | 2852 | 639 |

O=C(CO)O/N=C/O

Energy above the relaxed shape: 5649 meV

| atom | x (Å) | y (Å) | z (Å) | Fx (meV/Å) | Fy (meV/Å) | Fz (meV/Å) |
| --- | --- | --- | --- | --- | --- | --- |
| O1 | 0.932 | -2.412 | 0.130 | -5539 | 5796 | 738 |
| C2 | 0.166 | -1.240 | 0.182 | 17702 | -6150 | -2054 |
| C3 | -1.126 | -1.199 | 0.328 | -5767 | 9919 | -3234 |
| O4 | -1.753 | -2.279 | 0.419 | -1384 | -7383 | 2321 |
| O5 | 1.346 | -0.112 | -0.029 | -6124 | -3312 | 872 |
| N6 | 0.443 | 0.984 | -0.291 | 480 | -2472 | 1288 |
| C7 | 1.220 | 1.941 | -0.319 | 1901 | -876 | -1192 |
| O8 | 0.762 | 3.022 | -0.725 | -760 | 6858 | -1318 |
| H9 | -1.545 | -0.665 | -0.847 | 1524 | -817 | 2389 |
| H10 | -1.400 | -0.158 | 0.854 | 60 | -2405 | -107 |
| H11 | -1.062 | -3.032 | 0.605 | -1634 | 1830 | -567 |
| H12 | 2.286 | 1.950 | -0.439 | 564 | -738 | 808 |
| H13 | -0.152 | 3.177 | -0.558 | -1024 | -251 | 54 |